## Computed deprotonation enthalpies (isolated molecules, 298.15 K, ±0.5 kcal/mol)

### CC(=O)NC(C)=C=O

| ion formed | atom | deprotonation enthalpy (kcal/mol) |
| --- | --- | --- |
| [CH2-]C(=O)NC(C)=C=O | C | 371.6 |

### CC(=O)NCC(S)=C=O

| ion formed | atom | deprotonation enthalpy (kcal/mol) |
| --- | --- | --- |
| CC(=O)NCC([S-])=C=O | S | 331.7 |
| [CH2-]C(=O)NCC(S)=C=O | C | 370.8 |

### CC(=O)OC(=C=O)CO

| ion formed | atom | deprotonation enthalpy (kcal/mol) |
| --- | --- | --- |
| [CH2-]C(=O)OC(=C=O)CO | C | 353.0 |
| CC(=O)OC(=C=O)C[O-] | O | 358.1 |

### CC(=O)OC(C)=C=O

| ion formed | atom | deprotonation enthalpy (kcal/mol) |
| --- | --- | --- |
| [CH2-]C(=O)OC(C)=C=O | C | 363.1 |

### CC(=O)OCC=C=O

| ion formed | atom | deprotonation enthalpy (kcal/mol) |
| --- | --- | --- |
| [CH2-]C(=O)OCC=C=O | C | 367.3 |

### CC(N)=C=O

| ion formed | atom | deprotonation enthalpy (kcal/mol) |
| --- | --- | --- |
| CC([NH-])=C=O | N | 371.2 |

### CC(O)=C=O

| ion formed | atom | deprotonation enthalpy (kcal/mol) |
| --- | --- | --- |
| CC([O-])=C=O | O | 354.9 |